## Reaction thermochemistry (calculated, isolated molecules, 298.15 K, ±0.5 to 1 kcal/mol)

reaction	type	heat of reaction (kcal/mol)	ΔG (kcal/mol)	log10 K
N#Cc1ccc(C=COCc2ccco2)cc1 + BrBr -> N#Cc1ccc(C(Br)C(Br)OCc2ccco2)cc1	addition of bromine to the C=C bond	-25.1	-13.0	9.5
N#Cc1ccc(C=COCc2ccco2)cc1 + ClCl -> N#Cc1ccc(C=COC(Cl)c2ccco2)cc1 + Cl	chlorination of a saturated carbon	-28.3	-28.0	20.5
N#Cc1ccc(C=COCc2ccco2)cc1 + O[N+](=O)[O-] -> N#Cc1ccc(C=COCc2ccco2)c([N+](=O)[O-])c1 + O	nitration of the aromatic ring with nitric acid	-25.1	-23.5	17.2
N#Cc1ccc(C=COCc2ccco2)cc1 + C -> C=COCc1ccco1 + Cc1ccc(C#N)cc1	exchange of groups with methane	6.7	3.1	-2.3
N#Cc1ccc(C=COCc2ccco2)cc1 + C -> C#N + Cc1ccc(C=COCc2ccco2)cc1	exchange of groups with methane	10.3	9.2	-6.7
N#Cc1ccc(C=COCc2ccco2)cc1 + C=CC=C -> N#Cc1ccc(C2CC=CCC2OCc2ccco2)cc1	Diels-Alder reaction with 1,3-butadiene	-38.0	-22.6	16.6
N#Cc1ccc(C=COCc2ccco2)cc1 + ClCl -> N#Cc1ccc(C=COCc2cc(Cl)co2)cc1 + Cl	chlorination of the aromatic ring	-24.9	-24.0	17.6
N#Cc1ccc(C=COCc2ccco2)cc1 + Cl -> N#Cc1ccc(C(Cl)COCc2ccco2)cc1	addition of hydrogen chloride to the C=C bond	-7.9	2.9	-2.1
N#Cc1ccc(COC=CCN)cc1 + O -> N#Cc1ccc(COC(O)CCN)cc1	addition of water to the C=C bond	-16.6	-4.8	3.5
N#Cc1ccc(COC=CCN)cc1 + C -> C=COCc1ccc(C#N)cc1 + CCN	exchange of groups with methane	3.9	1.7	-1.3
N#Cc1ccc(COC=CCN)cc1 + ClCl -> N#Cc1ccc(C(Cl)OC=CCN)cc1 + Cl	chlorination of a saturated carbon	-29.9	-30.0	22.0
N#Cc1ccc(COC=CCN)cc1 + ClCl -> N#Cc1ccc(COC=CCN)cc1Cl + Cl	chlorination of the aromatic ring	-27.4	-26.6	19.5
N#Cc1ccc(COC=CCN)cc1 + Br -> N#Cc1ccc(COC(Br)CCN)cc1	addition of hydrogen bromide to the C=C bond	-19.6	-8.4	6.2
N#Cc1ccc(COC=CCN)cc1 + O -> NCC=COCc1ccc(C(N)=O)cc1	addition of water to the C≡N bond	-17.0	-5.9	4.3
N#Cc1ccc(COC=CCN)cc1 + Cl -> N#Cc1ccc(COCC(Cl)CN)cc1	addition of hydrogen chloride to the C=C bond	-13.5	-2.5	1.9
N#Cc1ccc(COC=CCN)cc1 + ClCl -> N#Cc1ccc(COC=CC(N)Cl)cc1 + Cl	chlorination of a saturated carbon	-34.7	-34.0	24.9
NC(=O)COC=CO + BrBr -> NC(=O)COC(Br)C(O)Br	addition of bromine to the C=C bond	-28.0	-16.6	12.1
NC(=O)COC=CO + C=CC=C -> NC(=O)COC1CC=CCC1O	Diels-Alder reaction with 1,3-butadiene	-40.9	-26.1	19.2
NC(=O)COC=CO + ClCl -> NC(=O)C(Cl)OC=CO + Cl	chlorination of a saturated carbon	-30.6	-29.1	21.3
NC(=O)COC=CO + O -> NC(=O)COC(O)CO	addition of water to the C=C bond	-13.6	-1.2	0.8
NC(=O)COC=CO + C -> CC(N)=O + COC=CO	exchange of groups with methane	4.5	0.9	-0.6
NC(=O)COC=CO + Cl -> NC(=O)COCC(O)Cl	addition of hydrogen chloride to the C=C bond	-15.6	-4.3	3.1
NC(=O)COC=CO + Cl -> NC(=O)COC(Cl)CO	addition of hydrogen chloride to the C=C bond	-14.8	-4.1	3.0
NC(=O)COC=CO + O -> N + O=C(O)COC=CO	hydrolysis of the C(=O)-N bond	3.4	3.9	-2.8
NC=COCCCl -> C=COC=CN + Cl	loss of hydrogen chloride	11.4	0.9	-0.7
NC=COCCCl + O -> NCC(O)OCCCl	addition of water to the C=C bond	-15.0	-3.5	2.6
NC=COCCCl + C -> CCCl + COC=CN	exchange of groups with methane	5.0	2.4	-1.8
NC=COCCCl + Cl -> NCC(Cl)OCCCl	addition of hydrogen chloride to the C=C bond	-14.0	-3.2	2.3
NC=COCCCl + ClCl -> NC=COCC(Cl)Cl + Cl	chlorination of a saturated carbon	-23.1	-22.7	16.6
NC=COCCCl + Br -> NCC(Br)OCCCl	addition of hydrogen bromide to the C=C bond	-15.9	-5.1	3.7
NC=COCCCl + O -> NC=COCCO + Cl	exchange of chlorine for hydroxyl	4.1	5.4	-4.0
NC=COCCCl + O -> NC(O)COCCCl	addition of water to the C=C bond	-11.0	0.2	-0.1
NCC=COCCN + C -> C=COCCN + CCN	exchange of groups with methane	3.7	1.8	-1.3
NCC=COCCN + C -> CC=COCCN + CN	exchange of groups with methane	4.6	2.7	-2.0
NCC=COCCN + Cl -> NCCOC(Cl)CCN	addition of hydrogen chloride to the C=C bond	-17.1	-6.4	4.7
NCC=COCCN + ClCl -> NCC=COCC(N)Cl + Cl	chlorination of a saturated carbon	-33.3	-32.8	24.0
NCC=COCCN + BrBr -> NCCOC(Br)C(Br)CN	addition of bromine to the C=C bond	-31.0	-19.2	14.1
NCC=COCCN + O -> NCCOCC(O)CN	addition of water to the C=C bond	-9.6	1.8	-1.3
NCC=COCCN + O -> NCCOC(O)CCN	addition of water to the C=C bond	-14.4	-2.6	1.9
NCC=COCCN + Br -> NCCOC(Br)CCN	addition of hydrogen bromide to the C=C bond	-18.4	-7.6	5.6
Nc1ccc(C=COCBr)cc1 + BrBr -> Nc1ccc(C(Br)C(Br)OCBr)cc1	addition of bromine to the C=C bond	-26.3	-14.2	10.4
Nc1ccc(C=COCBr)cc1 + C -> C=COCBr + Cc1ccc(N)cc1	exchange of groups with methane	6.5	3.6	-2.7
Nc1ccc(C=COCBr)cc1 + N -> NCOC=Cc1ccc(N)cc1 + Br	exchange of bromine for amino	-0.5	-0.3	0.2
Nc1ccc(C=COCBr)cc1 + O[N+](=O)[O-] -> Nc1ccc(C=COCBr)c([N+](=O)[O-])c1 + O	nitration of the aromatic ring with nitric acid	-27.7	-25.8	18.9
Nc1ccc(C=COCBr)cc1 + O[N+](=O)[O-] -> Nc1ccc(C=COCBr)cc1[N+](=O)[O-] + O	nitration of the aromatic ring with nitric acid	-31.9	-30.0	22.0
Nc1ccc(C=COCBr)cc1 + Br -> Nc1ccc(C(Br)COCBr)cc1	addition of hydrogen bromide to the C=C bond	-13.8	-2.8	2.1
Nc1ccc(C=COCBr)cc1 + Cl -> Nc1ccc(CC(Cl)OCBr)cc1	addition of hydrogen chloride to the C=C bond	-15.4	-4.5	3.3
Nc1ccc(C=COCBr)cc1 + C=CC=C -> Nc1ccc(C2CC=CCC2OCBr)cc1	Diels-Alder reaction with 1,3-butadiene	-39.3	-24.4	17.9
Nc1ccc(COC=CC2CO2)cc1 + [H][H] -> Nc1ccc(COCCC2CO2)cc1	hydrogenation of the C=C bond	-25.8	-17.3	12.7
Nc1ccc(COC=CC2CO2)cc1 + BrBr -> Nc1ccc(COC(Br)C(Br)C2CO2)cc1	addition of bromine to the C=C bond	-28.6	-16.4	12.0
Nc1ccc(COC=CC2CO2)cc1 + ClCl -> Nc1ccc(COC=CC2(Cl)CO2)cc1 + Cl	chlorination of a saturated carbon	-30.8	-29.7	21.7
Nc1ccc(COC=CC2CO2)cc1 + Br -> Nc1ccc(COCC(Br)C2CO2)cc1	addition of hydrogen bromide to the C=C bond	-13.1	-1.8	1.3
Nc1ccc(COC=CC2CO2)cc1 + C=CC=C -> Nc1ccc(COC2CC=CCC2C2CO2)cc1	Diels-Alder reaction with 1,3-butadiene	-38.7	-23.6	17.3
Nc1ccc(COC=CC2CO2)cc1 + Br -> Nc1ccc(COC(Br)CC2CO2)cc1	addition of hydrogen bromide to the C=C bond	-19.3	-8.3	6.1
Nc1ccc(COC=CC2CO2)cc1 + ClCl -> Nc1ccc(COC=CC2CO2)cc1Cl + Cl	chlorination of the aromatic ring	-29.7	-28.6	21.0
Nc1ccc(COC=CC2CO2)cc1 + O -> Nc1ccc(COC=CC(O)CO)cc1	opening of the epoxide with water	-22.5	-11.7	8.6
Nc1ccc(COC=C[N+](=O)[O-])cc1 + Br -> Nc1ccc(COCC(Br)[N+](=O)[O-])cc1	addition of hydrogen bromide to the C=C bond	-9.0	2.0	-1.4
Nc1ccc(COC=C[N+](=O)[O-])cc1 + C -> COC=C[N+](=O)[O-] + Cc1ccc(N)cc1	exchange of groups with methane	5.3	1.8	-1.3
Nc1ccc(COC=C[N+](=O)[O-])cc1 + ClCl -> Nc1ccc(COC=C[N+](=O)[O-])cc1Cl + Cl	chlorination of the aromatic ring	-29.9	-29.5	21.6
Nc1ccc(COC=C[N+](=O)[O-])cc1 + ClCl -> Nc1ccc(C(Cl)OC=C[N+](=O)[O-])cc1 + Cl	chlorination of a saturated carbon	-29.3	-28.9	21.2
Nc1ccc(COC=C[N+](=O)[O-])cc1 + O[N+](=O)[O-] -> Nc1ccc(COC=C[N+](=O)[O-])c([N+](=O)[O-])c1 + O	nitration of the aromatic ring with nitric acid	-28.2	-26.5	19.4
Nc1ccc(COC=C[N+](=O)[O-])cc1 + O[N+](=O)[O-] -> Nc1ccc(COC=C[N+](=O)[O-])cc1[N+](=O)[O-] + O	nitration of the aromatic ring with nitric acid	-31.3	-30.5	22.4
Nc1ccc(COC=C[N+](=O)[O-])cc1 + Cl -> Nc1ccc(COC(Cl)C[N+](=O)[O-])cc1	addition of hydrogen chloride to the C=C bond	-15.4	-4.9	3.6
Nc1ccc(COC=C[N+](=O)[O-])cc1 + O -> Nc1ccc(COC(O)C[N+](=O)[O-])cc1	addition of water to the C=C bond	-15.9	-4.5	3.3